**Isomers (calculated, gas phase, 298.15 K)**

C12H10ClN (±0.6 kcal/mol)

isomer,ΔH relative to the lowest isomer listed (kcal/mol)
Cc1ncccc1-c1ccc(Cl)cc1,0.0
ClCc1cccc(-c2ccncc2)c1,1.8
Clc1ccc2ccc(C3CC3)nc2c1,12.6
Clc1ccc2ccc(C3CC3)cc2n1,14.1
CC#CC[C@H](Cl)c1ccc(C#N)cc1,40.5

C7H10O (±0.4 kcal/mol)

isomer,ΔH relative to the lowest isomer listed (kcal/mol)
C=C(/C=C/C)C(C)=O,0.0
C=CC(=C)CC(C)=O,0.3
C=C(/C=C/C=O)CC,2.3
C=CC/C=C/C(=C)O,13.9
C=C/C=C/C(=C)CO,15.1
C#CCC(C)(C)C=O,19.2
C#CC(C)(C)CC=O,21.2
C#CCC[C@H](C)C=O,21.6
C=COCC(=C)C=C,25.2
C=C[C@H]1O[C@H]1C(=C)C,28.1
C=C[C@H]1O[C@@H]1C1CC1,36.7
C#CC[C@H]1O[C@@H]1CC,41.5

C7H14BrNO2 (±0.5 kcal/mol)

isomer,ΔH relative to the lowest isomer listed (kcal/mol)
CC(C)(C)COC(=O)[C@H](N)Br,0.0
CC(=O)N[C@H](Br)CCCCO,1.8
CC(C)(C)[C@H](N)C(=O)OCBr,6.3
CC(=O)O[C@H](Br)CCN(C)C,16.1
C[C@H](CN(C)C)OC(=O)CBr,19.3
C[C@]1(OCN)CC[C@H](Br)OC1,20.4

C17H19N3 (±0.3 kcal/mol)

isomer,ΔH relative to the lowest isomer listed (kcal/mol)
C(=C\N1CCC[C@H]2CC[C@H]21)/c1cccc2cnncc12,0.0
C(=C/N1CCC[C@H]2CC[C@H]21)/c1cccc2cnncc12,3.9
C(=C\N1CCC[C@H]2CC[C@@H]21)/c1cccc2cnncc12,7.0
C(=C/N1CCC[C@H]2CC[C@@H]21)/c1cccc2cnncc12,9.5

C10H17NO (±0.2 kcal/mol)

isomer,ΔH relative to the lowest isomer listed (kcal/mol)
C1C[C@H]2CC[C@H]3OCN[C@H]3[C@@H]2C1,0.0
C1C[C@H]2CC[C@H]3OCN[C@H]3[C@H]2C1,1.1
C1C[C@H]2CC[C@H]3OCN[C@@H]3[C@H]2C1,4.7
C1C[C@H]2CC[C@H]3OCN[C@@H]3[C@@H]2C1,12.7

C10H19NS (±0.2 kcal/mol)

isomer,ΔH relative to the lowest isomer listed (kcal/mol)
C1CCN[C@H]2CCCS[C@@H]2CC1,0.0
C1CCN[C@H]2CCCS[C@H]2CC1,2.0